Distorted molecules, calculated positions (Å) and forces (eV/Å, ±0.009). Atoms in the order of the SMILES, hydrogens last

## FC(F)(F)O/C=C/C=N\C1CCC1

Energy above the relaxed shape: 1.54 eV

atom	x (Å)	y (Å)	z (Å)	Fx (eV/Å)	Fy (eV/Å)	Fz (eV/Å)
F1	5.20	-1.41	-0.77	2.45	-4.34	0.09
C2	4.52	-0.39	-0.70	-1.77	4.73	0.62
F3	4.94	0.41	0.30	0.48	-0.16	0.89
F4	4.69	0.34	-1.77	0.52	0.91	-2.04
O5	3.23	-0.65	-0.55	-1.83	-0.59	0.53
C6	2.40	0.45	-0.47	-3.28	-0.73	-0.66
C7	1.00	0.25	-0.44	4.99	1.00	0.60
C8	0.18	1.40	-0.29	-1.72	-0.11	-0.80
N9	-1.11	1.40	-0.23	0.83	0.02	0.49
C10	-1.75	0.10	-0.11	-2.48	2.38	-0.57
C11	-1.87	-0.51	1.27	2.43	-4.86	-2.81
C12	-3.25	-0.95	0.95	-3.68	-0.64	1.19
C13	-3.39	0.18	-0.11	4.08	0.82	4.61
H14	2.80	1.44	-0.63	0.43	0.00	0.27
H15	0.72	-0.75	-0.36	-0.93	-1.21	0.06
H16	0.66	2.36	-0.37	0.17	0.31	0.13
H17	-1.48	-0.55	-0.91	0.53	-0.87	-0.38
H18	-1.11	-1.36	1.41	-0.93	1.15	0.21
H19	-1.75	0.15	2.01	0.19	2.75	2.82
H20	-3.32	-1.92	0.42	0.26	0.55	0.73
H21	-4.02	-0.93	1.86	1.47	-0.22	-1.99
H22	-3.61	1.12	0.44	-0.15	-0.40	-0.75
H23	-3.88	0.03	-0.96	-2.06	-0.49	-3.24

## CC(=O)C/C=C/OC[S@@](C)=O

Energy above the relaxed shape: 0.59 eV

atom	x (Å)	y (Å)	z (Å)	Fx (eV/Å)	Fy (eV/Å)	Fz (eV/Å)
C1	-1.59	-0.69	2.16	-2.41	5.20	-8.13
C2	-1.26	0.82	2.32	0.12	-1.32	0.99
O3	-0.87	1.21	3.40	0.06	0.43	-0.02
C4	-1.37	1.77	1.13	-0.06	-0.31	-0.07
C5	-0.14	1.63	0.29	0.03	0.01	0.03
C6	-0.16	0.99	-0.88	0.00	-0.02	-0.05
O7	0.98	0.84	-1.62	-0.01	0.01	0.02
C8	0.93	-0.19	-2.56	0.03	0.02	-0.01
S9	0.96	-1.87	-1.85	0.00	-0.02	0.01
C10	2.34	-1.60	-0.74	0.00	0.00	0.00
O11	-0.25	-1.99	-0.99	0.00	0.01	-0.01
H12	-2.69	-0.69	1.87	1.15	-0.36	0.73
H13	-1.11	-0.99	1.17	-0.33	-0.12	1.46
H14	-1.36	-1.23	2.92	1.49	-3.45	5.02
H15	-2.26	1.52	0.55	-0.03	0.00	-0.03
H16	-1.47	2.78	1.52	-0.01	-0.06	0.06
H17	0.80	1.99	0.69	-0.02	-0.01	0.00
H18	-1.06	0.57	-1.31	0.01	0.00	0.01
H19	0.02	-0.16	-3.16	-0.01	0.00	-0.01
H20	1.80	-0.10	-3.21	-0.02	-0.01	0.01
H21	2.11	-0.76	-0.09	0.00	0.01	0.01
H22	2.46	-2.51	-0.17	0.00	-0.01	-0.01
H23	3.24	-1.40	-1.33	0.00	0.00	0.00